Effects of one substituent (calculated, gas phase, 298.15 K, machine-learned potential, ±0.03 eV)

Bond dissociation enthalpy:

substituent: molecule | product | bond dissociation enthalpy (eV)
2-thienyl: N#CCc1cccc(-c2cccs2)c1 | N#CCc1[c]c(-c2cccs2)ccc1 + [H] | 4.861
diazomethyl: N#CCc1cccc(C=[N+]=[N-])c1 | N#CCc1[c]c(C=[N+]=[N-])ccc1 + [H] | 4.881
4-methylphenyl: Cc1ccc(-c2cccc(CC#N)c2)cc1 | Cc1ccc(-c2[c]c(CC#N)ccc2)cc1 + [H] | 4.883
methylthio: CSc1cccc(CC#N)c1 | CSc1[c]c(CC#N)ccc1 + [H] | 4.900
dimethoxyphosphoryl: COP(=O)(OC)c1cccc(CC#N)c1 | COP(=O)(OC)c1[c]c(CC#N)ccc1 + [H] | 4.924
chloromethyl: N#CCc1cccc(CCl)c1 | N#CCc1[c]c(CCl)ccc1 + [H] | 4.926
nitroamino: N#CCc1cccc(N[N+](=O)[O-])c1 | N#CCc1[c]c(N[N+](=O)[O-])ccc1 + [H] | 4.938
methylperoxy: COOc1cccc(CC#N)c1 | COOc1[c]c(CC#N)ccc1 + [H] | 4.978
azido: N#CCc1cccc(N=[N+]=[N-])c1 | N#CCc1[c]c(N=[N+]=[N-])ccc1 + [H] | 4.990

Deprotonation enthalpy:

substituent: molecule | product | deprotonation enthalpy (eV)
carbamoyl: NC(=O)c1cccc2cc(-c3ccccc3)[nH]c12 | NC(=O)c1cccc2cc(-c3ccccc3)[n-]c12 | 14.464
cyano: N#Cc1cccc2cc(-c3ccccc3)[nH]c12 | N#Cc1cccc2cc(-c3ccccc3)[n-]c12 | 14.481
hydroxymethyl: OCc1cccc2cc(-c3ccccc3)[nH]c12 | OCc1cccc2cc(-c3ccccc3)[n-]c12 | 14.604
hydroxy: Oc1cccc2cc(-c3ccccc3)[nH]c12 | Oc1cccc2cc(-c3ccccc3)[n-]c12 | 14.611
mercapto: Sc1cccc2cc(-c3ccccc3)[nH]c12 | Sc1cccc2cc(-c3ccccc3)[n-]c12 | 14.623
nitro: O=[N+]([O-])c1cccc2cc(-c3ccccc3)[nH]c12 | O=[N+]([O-])c1cccc2cc(-c3ccccc3)[n-]c12 | 14.695
bromo: Brc1cccc2cc(-c3ccccc3)[nH]c12 | Brc1cccc2cc(-c3ccccc3)[n-]c12 | 14.703
chloro: Clc1cccc2cc(-c3ccccc3)[nH]c12 | Clc1cccc2cc(-c3ccccc3)[n-]c12 | 14.725
formyl: O=Cc1cccc2cc(-c3ccccc3)[nH]c12 | O=Cc1cccc2cc(-c3ccccc3)[n-]c12 | 14.734
methylthio: CSc1cccc2cc(-c3ccccc3)[nH]c12 | CSc1cccc2cc(-c3ccccc3)[n-]c12 | 14.744
amino: Nc1cccc2cc(-c3ccccc3)[nH]c12 | Nc1cccc2cc(-c3ccccc3)[n-]c12 | 14.751
vinyl: C=Cc1cccc2cc(-c3ccccc3)[nH]c12 | C=Cc1cccc2cc(-c3ccccc3)[n-]c12 | 14.762
ethynyl: C#Cc1cccc2cc(-c3ccccc3)[nH]c12 | C#Cc1cccc2cc(-c3ccccc3)[n-]c12 | 14.801
aminomethyl: NCc1cccc2cc(-c3ccccc3)[nH]c12 | NCc1cccc2cc(-c3ccccc3)[n-]c12 | 14.805
cyclopropyl: c1ccc(-c2cc3cccc(C4CC4)c3[nH]2)cc1 | c1ccc(-c2cc3cccc(C4CC4)c3[n-]2)cc1 | 14.820
ethyl: CCc1cccc2cc(-c3ccccc3)[nH]c12 | CCc1cccc2cc(-c3ccccc3)[n-]c12 | 14.829
methyl: Cc1cccc2cc(-c3ccccc3)[nH]c12 | Cc1cccc2cc(-c3ccccc3)[n-]c12 | 14.869
H: c1ccc(-c2cc3ccccc3[nH]2)cc1 | c1ccc(-c2cc3ccccc3[n-]2)cc1 | 14.874
dimethylamino: CN(C)c1cccc2cc(-c3ccccc3)[nH]c12 | CN(C)c1cccc2cc(-c3ccccc3)[n-]c12 | 14.875
methoxy: COc1cccc2cc(-c3ccccc3)[nH]c12 | COc1cccc2cc(-c3ccccc3)[n-]c12 | 14.993

Proton affinity:

substituent: molecule | product | proton affinity (eV)
nitro: O=[N+]([O-])c1cccc(OCC2CC2)c1 | O=[N+]([O-])c1cccc([OH+]CC2CC2)c1 | 8.075
fluoro: Fc1cccc(OCC2CC2)c1 | Fc1cccc([OH+]CC2CC2)c1 | 8.311
chloro: Clc1cccc(OCC2CC2)c1 | Clc1cccc([OH+]CC2CC2)c1 | 8.319
bromo: Brc1cccc(OCC2CC2)c1 | Brc1cccc([OH+]CC2CC2)c1 | 8.327
carboxy: O=C(O)c1cccc(OCC2CC2)c1 | O=C(O)c1cccc([OH+]CC2CC2)c1 | 8.367
ethynyl: C#Cc1cccc(OCC2CC2)c1 | C#Cc1cccc([OH+]CC2CC2)c1 | 8.423
carbamoyl: NC(=O)c1cccc(OCC2CC2)c1 | NC(=O)c1cccc([OH+]CC2CC2)c1 | 8.452
mercapto: Sc1cccc(OCC2CC2)c1 | Sc1cccc([OH+]CC2CC2)c1 | 8.454
H: c1ccc(OCC2CC2)cc1 | c1ccc([OH+]CC2CC2)cc1 | 8.499
cyclopropyl: c1cc(OCC2CC2)cc(C2CC2)c1 | c1cc([OH+]CC2CC2)cc(C2CC2)c1 | 8.551
acetoxy: CC(=O)Oc1cccc(OCC2CC2)c1 | CC(=O)Oc1cccc([OH+]CC2CC2)c1 | 8.557
methyl: Cc1cccc(OCC2CC2)c1 | Cc1cccc([OH+]CC2CC2)c1 | 8.574
phenyl: c1ccc(-c2cccc(OCC3CC3)c2)cc1 | c1ccc(-c2cccc([OH+]CC3CC3)c2)cc1 | 8.576
methoxy: COc1cccc(OCC2CC2)c1 | COc1cccc([OH+]CC2CC2)c1 | 8.587
ethyl: CCc1cccc(OCC2CC2)c1 | CCc1cccc([OH+]CC2CC2)c1 | 8.591
tert-butyl: CC(C)(C)c1cccc(OCC2CC2)c1 | CC(C)(C)c1cccc([OH+]CC2CC2)c1 | 8.628
benzyl: c1ccc(Cc2cccc(OCC3CC3)c2)cc1 | c1ccc(Cc2cccc([OH+]CC3CC3)c2)cc1 | 8.661
aminomethyl: NCc1cccc(OCC2CC2)c1 | NCc1cccc([OH+]CC2CC2)c1 | 8.678
acetamido: CC(=O)Nc1cccc(OCC2CC2)c1 | CC(=O)Nc1cccc([OH+]CC2CC2)c1 | 8.681
dimethylamino: CN(C)c1cccc(OCC2CC2)c1 | CN(C)c1cccc([OH+]CC2CC2)c1 | 8.779